## Calculated enthalpies of isomers (gas phase, 298.15 K)

### C8H14 (±0.4 kcal/mol)

| isomer | enthalpy above the lowest of these (kcal/mol) |
| --- | --- |
| C1CC[C@H]2CC[C@H]2C1 | 17.4 |
| C[C@@]12CCC[C@@H]1CC2 | 15.5 |
| C1C[C@H]2CCC[C@H]2C1 | 0.0 |

### C8H12F3NO (±0.6 kcal/mol)

| isomer | enthalpy above the lowest of these (kcal/mol) |
| --- | --- |
| C=C[C@@H](O/C=C/C(F)(F)F)N(C)C | 46.2 |
| C=CO[C@@H](/C=C/N(C)C)C(F)(F)F | 46.2 |
| C=C[C@@H](OC/C=C/CN)C(F)(F)F | 44.8 |
| FC(F)(F)[C@@H]1CN(C2CC2)CCO1 | 37.9 |
| CN(C)[C@@H]1CCC=C1OC(F)(F)F | 27.8 |
| C=C(C)CC(=O)N(C)CC(F)(F)F | 9.2 |
| FC(F)(F)[C@@H]1CC[C@@H]2OCN[C@@H]2C1 | 4.5 |
| NC[C@@H]1CCC(=O)[C@H](C(F)(F)F)C1 | 0.0 |

### C8H11FO3 (±0.2 kcal/mol)

| isomer | enthalpy above the lowest of these (kcal/mol) |
| --- | --- |
| COC(=O)[C@@H]1[C@H](C=O)CC[C@@H]1F | 3.2 |
| COC(=O)[C@@H]1[C@@H](F)CC[C@@H]1C=O | 1.8 |
| COC(=O)[C@H]1[C@H](C=O)CC[C@@H]1F | 1.2 |
| COC(=O)[C@@H]1[C@H](F)CC[C@H]1C=O | 0.0 |

### C7H11NO2 (±0.5 kcal/mol)

| isomer | enthalpy above the lowest of these (kcal/mol) |
| --- | --- |
| CC(=O)OC1=C[C@@H]1N(C)C | 83.8 |
| C=CCOC(=O)/C=C/CN | 41.8 |
| C=COC/C=C\NC(C)=O | 39.8 |
| COC[C@@H](CC#N)CC=O | 38.9 |
| C=CC/C(O)=C/C(=O)CN | 33.5 |
| C=CCC(=N)COC(C)=O | 31.9 |
| C=C(C)C/N=C/CC(=O)O | 27.1 |
| CC[C@@H]1CC(=O)N(C=O)C1 | 0.0 |

### C9H9N5O (±0.7 kcal/mol)

| isomer | enthalpy above the lowest of these (kcal/mol) |
| --- | --- |
| c1nnc(/N=N/c2cc3c([nH]2)CCC3)o1 | 73.0 |
| O=C(N[C@@H]1Cc2cn[nH]c21)c1cn[nH]c1 | 72.8 |
| c1ncc(N[C@@H]2Cc3conc3N2)cn1 | 68.2 |
| O=C(C[C@@H]1Cc2[nH]cnc21)c1ncn[nH]1 | 65.4 |
| CC(=O)c1ccc(NN)c2nncnc12 | 58.3 |
| Nc1ccc(NC(=O)n2cnnc2)cc1 | 19.2 |
| O=C(Nc1ccccc1)Nc1nnc[nH]1 | 6.8 |
| Nc1cnc(NC(=O)c2ccccn2)[nH]1 | 0.0 |

### C11H10F3NO2 (±0.3 kcal/mol)

| isomer | enthalpy above the lowest of these (kcal/mol) |
| --- | --- |
| O=C(COC(F)(F)F)/N=C\Cc1ccccc1 | 0.9 |
| O=C(COC(F)(F)F)/N=C/Cc1ccccc1 | 0.0 |

### C7H9NO4S2 (±0.6 kcal/mol)

| isomer | enthalpy above the lowest of these (kcal/mol) |
| --- | --- |
| CS(=O)(=O)c1cccnc1S(C)(=O)=O | 29.8 |
| CS(=O)(=O)[C@@H](Nc1cccs1)C(=O)O | 9.5 |
| CS(=O)(=O)N[C@@H](C(=O)O)c1cccs1 | 0.0 |

### C12H13N5S (±0.3 kcal/mol)

| isomer | enthalpy above the lowest of these (kcal/mol) |
| --- | --- |
| C=C[C@@](C)(c1nccc2nnc(N)nc12)[C@@H]1CS1 | 1.1 |
| C=C[C@@](C)(c1nccc2nnc(N)nc12)[C@H]1CS1 | 0.0 |